Reaction energies, calculated (gas phase, 298.15 K, machine-learned potential, ±3 kJ/mol)

| reaction | type | reaction enthalpy (kJ/mol) | Gibbs energy of reaction (kJ/mol) |
| --- | --- | --- | --- |
| C#Cn1cnc(N)c1 + ClCl → C#Cn1cc(N)nc1Cl + Cl | chlorination of the aromatic ring | -110.3 | -108.4 |
| C#Cn1cnc(N)c1 + O[N+](=O)[O-] → C#Cn1cnc(N)c1[N+](=O)[O-] + O | nitration of the aromatic ring with nitric acid | -124.8 | -118.3 |
| C#Cn1cnc(N)c1 + [H][H] → C=Cn1cnc(N)c1 | hydrogenation of the C#C bond to C=C | -210.4 | -172.8 |
| C#Cn1cnc(N)c1 + ClCl → C#Cn1cnc(N)c1Cl + Cl | chlorination of the aromatic ring | -107.6 | -106.1 |
| C#Cn1cnc(N)c1 + O[N+](=O)[O-] → C#Cn1cc(N)nc1[N+](=O)[O-] + O | nitration of the aromatic ring with nitric acid | -87.7 | -81.7 |
| C#Cn1cnc(NO)c1 + O[N+](=O)[O-] → C#Cn1cc(NO)nc1[N+](=O)[O-] + O | nitration of the aromatic ring with nitric acid | -85.3 | -79.3 |
| C#Cn1cnc(NO)c1 + [H][H] → C=Cn1cnc(NO)c1 | hydrogenation of the C#C bond to C=C | -210.9 | -173.4 |
| C#Cn1cnc(NO)c1 + ClCl → C#Cn1cnc(NO)c1Cl + Cl | chlorination of the aromatic ring | -99.5 | -98.7 |
| C#Cn1cnc(NO)c1 + O[N+](=O)[O-] → C#Cn1cnc(NO)c1[N+](=O)[O-] + O | nitration of the aromatic ring with nitric acid | -102.4 | -96.2 |
| C#Cn1cnc(NO)c1 + ClCl → C#Cn1cc(NO)nc1Cl + Cl | chlorination of the aromatic ring | -109.9 | -107.7 |